**Bond lengths and angles (calculated, isolated molecules, atoms numbered as in the SMILES, hydrogens last)**

C[S@@](=O)/C=C/C(O)O

bond: length (Å)
C1-S2: 1.799
S2=O3: 1.480
S2-C4: 1.773
C4=C5: 1.329
C5-C6: 1.497
C6-O7: 1.405
C6-O8: 1.403

angle: value (degrees)
C1-S2-O3: 107.0
C1-S2-C4: 95.8
O3-S2-C4: 107.5
S2-C4-C5: 119.1
C4-C5-C6: 123.9
C5-C6-O7: 111.3
C5-C6-O8: 108.7
O7-C6-O8: 111.6

C[S@@](=O)/C=C/[C@H](O)OC(F)(F)F

bond: length (Å)
C1-S2: 1.799
S2=O3: 1.479
S2-C4: 1.775
C4=C5: 1.327
C5-C6: 1.491
C6-O7: 1.382
C6-O8: 1.447
O8-C9: 1.338
C9-F10: 1.316
C9-F11: 1.348
C9-F12: 1.336

angle: value (degrees)
C1-S2-O3: 107.1
C1-S2-C4: 95.3
O3-S2-C4: 107.4
S2-C4-C5: 118.8
C4-C5-C6: 123.0
C5-C6-O7: 110.2
C5-C6-O8: 105.9
O7-C6-O8: 111.1
C6-O8-C9: 115.0
O8-C9-F10: 109.0
O8-C9-F11: 112.2
O8-C9-F12: 112.7
F10-C9-F11: 108.3
F10-C9-F12: 108.5

C[S@@](=O)/C=C/[C@@H](O)[N+](=O)[O-]

bond: length (Å)
C1-S2: 1.799
S2=O3: 1.478
S2-C4: 1.775
C4=C5: 1.327
C5-C6: 1.500
C6-O7: 1.375
C6-N8: 1.531
N8=O9: 1.213
N8-O10: 1.221

angle: value (degrees)
C1-S2-O3: 107.1
C1-S2-C4: 95.6
O3-S2-C4: 107.2
S2-C4-C5: 118.7
C4-C5-C6: 121.9
C5-C6-O7: 115.4
C5-C6-N8: 106.3
O7-C6-N8: 109.2
C6-N8-O9: 116.8
C6-N8-O10: 116.6
O9-N8-O10: 126.5